# Reaction enthalpies from bond strengths (calculated, isolated molecules, 298.15 K, bond dissociation enthalpies in kJ/mol, ±1.9 kJ/mol)

CCC1CCCC1 (ethylcyclopentane) + Br (hydrogen bromide) → CC(Br)C1CCCC1 + [H][H] (hydrogen); broken C-H in CCC1CCCC1 (ethylcyclopentane) 412.8, Br-H in Br (hydrogen bromide) 364.7; formed C-Br in CC(Br)C1CCCC1 300.1, H-H in [H][H] (hydrogen) 435.4; ΔH 777.5 - 735.5 = 42.0 kJ/mol

Cc1nccnn1 + F (hydrogen fluoride) → Fc1nccnn1 + C (methane); broken C-C in Cc1nccnn1 437.6, F-H in F (hydrogen fluoride) 570.3; formed C-F in Fc1nccnn1 537.8, C-H in C (methane) 438.0; ΔH 1007.9 - 975.8 = 32.1 kJ/mol